Tautomers (computed, gas phase, 298.15 K, ±0.4 kcal/mol)

tautomer A	tautomer B	ΔH (A to B) (kcal/mol)	ΔG (A to B) (kcal/mol)
O=C(O)C=CC(F)=CO	O=CC(F)C=CC(=O)O	0.2	-0.5
O=CC(F)=CC=C(O)O	O=CC(F)C=CC(=O)O	-13.6	-14.7
O=CC(F)=CCC(=O)O	O=CC(F)C=CC(=O)O	3.4	3.2